# Computed conformers of CC(=O)N[C@@H]1C[C@H]2CCCCC[C@@H](C(=O)Oc3cnns3)[C@H]2C1 (gas phase, atoms numbered as in the SMILES, hydrogens last, ±0.1 kcal/mol)

{"conformer": "1", "shape": "C1-C2-N4-C5 -175°; C2-N4-C5-C6 -76°; C12-C13-C14-O15 165°; C13-C14-O16-C17 -178°; C14-O16-C17-C18 -179°", "energy_above_the_lowest_kcal_per_mol": 0.00}
{"conformer": "2", "shape": "C1-C2-N4-C5 178°; C2-N4-C5-C6 67°; C12-C13-C14-O15 11°; C13-C14-O16-C17 -169°; C14-O16-C17-C18 -38°", "energy_above_the_lowest_kcal_per_mol": 0.78}
{"conformer": "3", "shape": "C1-C2-N4-C5 -178°; C2-N4-C5-C6 -166°; C12-C13-C14-O15 14°; C13-C14-O16-C17 -176°; C14-O16-C17-C18 2°", "energy_above_the_lowest_kcal_per_mol": 2.26}
{"conformer": "4", "shape": "C1-C2-N4-C5 180°; C2-N4-C5-C6 66°; C12-C13-C14-O15 125°; C13-C14-O16-C17 179°; C14-O16-C17-C18 -178°", "energy_above_the_lowest_kcal_per_mol": 2.70}
{"conformer": "5", "shape": "C1-C2-N4-C5 -178°; C2-N4-C5-C6 -170°; C12-C13-C14-O15 -145°; C13-C14-O16-C17 173°; C14-O16-C17-C18 17°", "energy_above_the_lowest_kcal_per_mol": 2.97}